Conformers, computed (gas phase, atoms numbered as in the SMILES, hydrogens last, machine-learned potential, ±0.1 kcal/mol)

**C[C@@H]1C[C@@H](C[C@@H](Br)[C@H]2NCC[C@H]2CO)O[C@@H]1/C=N/OC(=O)O**

conformer	shape	ΔE (kcal/mol)
1	C3-C4-C5-C6 172°; C4-C5-C6-Br7 65°; C5-C6-C8-N9 62°; C11-C12-C13-O14 52°; C12-C13-O14-H42 35°; hydrogen bond O14-H···N9 2.02 Å	0.00
2	C3-C4-C5-C6 173°; C4-C5-C6-Br7 75°; C5-C6-C8-N9 -37°; C11-C12-C13-O14 52°; C12-C13-O14-H42 27°; hydrogen bond O14-H···N9 2.01 Å	0.19
3	C3-C4-C5-C6 178°; C4-C5-C6-Br7 73°; C5-C6-C8-N9 -38°; C11-C12-C13-O14 53°; C12-C13-O14-H42 27°; hydrogen bond O14-H···N9 2.00 Å	1.56
4	C3-C4-C5-C6 -57°; C4-C5-C6-Br7 166°; C5-C6-C8-N9 60°; C11-C12-C13-O14 61°; C12-C13-O14-H42 -90°; hydrogen bond O22-H···N18 1.86 Å	2.09
5	C3-C4-C5-C6 178°; C4-C5-C6-Br7 69°; C5-C6-C8-N9 62°; C11-C12-C13-O14 -61°; C12-C13-O14-H42 -68°; hydrogen bond O22-H···N18 1.85 Å	2.28

**CC(C)[C@@]1(C)NCCC[C@@H]1[C@@H](C=O)C[C@@H]1C[C@@H](C)[C@H](F)[C@@H](F)[C@H]1N**

conformer	shape	ΔE (kcal/mol)
1	C1-C2-C4-C5 -47°; C9-C10-C11-C12 6°; C10-C11-C12-O13 111°; C10-C11-C14-C15 164°; C11-C14-C15-C16 -74°	0.00
2	C1-C2-C4-C5 -48°; C9-C10-C11-C12 158°; C10-C11-C12-O13 136°; C10-C11-C14-C15 137°; C11-C14-C15-C16 63°	1.76
3	C1-C2-C4-C5 167°; C9-C10-C11-C12 -57°; C10-C11-C12-O13 -131°; C10-C11-C14-C15 172°; C11-C14-C15-C16 83°	1.89
4	C1-C2-C4-C5 60°; C9-C10-C11-C12 166°; C10-C11-C12-O13 152°; C10-C11-C14-C15 108°; C11-C14-C15-C16 -149°; hydrogen bond N24-H···O13 2.24 Å	3.93
5	C1-C2-C4-C5 -42°; C9-C10-C11-C12 -48°; C10-C11-C12-O13 85°; C10-C11-C14-C15 156°; C11-C14-C15-C16 64°	4.59

**CC(C)[C@@]1(C)NCCC[C@@H]1[C@@H](C=O)C[C@@H]1C[C@@H](C)[C@H](F)[C@H](F)[C@@H]1N**

conformer	shape	ΔE (kcal/mol)
1	C1-C2-C4-C5 -52°; C9-C10-C11-C12 -37°; C10-C11-C12-O13 -11°; C10-C11-C14-C15 -56°; C11-C14-C15-C16 -71°	0.00
2	C1-C2-C4-C5 169°; C9-C10-C11-C12 -62°; C10-C11-C12-O13 76°; C10-C11-C14-C15 138°; C11-C14-C15-C16 -165°; C2 on C4 equatorial; C5 on C4 axial; C11 on C10 equatorial; C14 on C15 axial; C18 on C17 equatorial; F20 on C19 equatorial; F22 on C21 axial; N24 on C23 equatorial	1.27
3	C1-C2-C4-C5 73°; C9-C10-C11-C12 27°; C10-C11-C12-O13 -119°; C10-C11-C14-C15 178°; C11-C14-C15-C16 -60°	2.80
4	C1-C2-C4-C5 -174°; C9-C10-C11-C12 137°; C10-C11-C12-O13 -25°; C10-C11-C14-C15 67°; C11-C14-C15-C16 -155°; C2 on C4 equatorial; C5 on C4 axial; C11 on C10 equatorial; C14 on C15 axial; C18 on C17 equatorial; F20 on C19 equatorial; F22 on C21 axial; N24 on C23 equatorial	4.28
5	C1-C2-C4-C5 -61°; C9-C10-C11-C12 -65°; C10-C11-C12-O13 87°; C10-C11-C14-C15 156°; C11-C14-C15-C16 -173°; hydrogen bond N24-H···O13 2.23 Å	4.78

**CC(C)[C@@]1(C)NCCC[C@@H]1[C@@H](C=O)C[C@@H]1C[C@H](C)[C@H](F)[C@@H](F)[C@@H]1N**

conformer	shape	ΔE (kcal/mol)
1	C1-C2-C4-C5 178°; C9-C10-C11-C12 -64°; C10-C11-C12-O13 -135°; C10-C11-C14-C15 157°; C11-C14-C15-C16 -77°	0.00
2	C1-C2-C4-C5 -43°; C9-C10-C11-C12 54°; C10-C11-C12-O13 20°; C10-C11-C14-C15 -61°; C11-C14-C15-C16 -87°	4.64
3	C1-C2-C4-C5 -172°; C9-C10-C11-C12 -48°; C10-C11-C12-O13 -142°; C10-C11-C14-C15 115°; C11-C14-C15-C16 -166°; hydrogen bond N24-H···O13 2.14 Å	6.39
4	C1-C2-C4-C5 -85°; C9-C10-C11-C12 -57°; C10-C11-C12-O13 101°; C10-C11-C14-C15 162°; C11-C14-C15-C16 -71°	7.14
5	C1-C2-C4-C5 45°; C9-C10-C11-C12 -72°; C10-C11-C12-O13 75°; C10-C11-C14-C15 52°; C11-C14-C15-C16 -156°	7.40

**C[C@@H]1C[C@@H](C[C@@H](COCO)[N+](=O)[O-])[C@@H](Cl)O1**

conformer	shape	ΔE (kcal/mol)
1	C3-C4-C5-C6 -165°; C4-C5-C6-C7 -57°; C5-C6-C7-O8 -170°; C6-C7-O8-C9 -156°; C7-O8-C9-O10 -65°	0.00
2	C3-C4-C5-C6 -157°; C4-C5-C6-C7 179°; C5-C6-C7-O8 169°; C6-C7-O8-C9 83°; C7-O8-C9-O10 -67°	0.10
3	C3-C4-C5-C6 -61°; C4-C5-C6-C7 -178°; C5-C6-C7-O8 -67°; C6-C7-O8-C9 -92°; C7-O8-C9-O10 -69°	0.39
4	C3-C4-C5-C6 175°; C4-C5-C6-C7 61°; C5-C6-C7-O8 24°; C6-C7-O8-C9 91°; C7-O8-C9-O10 -95°; hydrogen bond O10-H···O12 1.91 Å	0.55
5	C3-C4-C5-C6 170°; C4-C5-C6-C7 63°; C5-C6-C7-O8 176°; C6-C7-O8-C9 63°; C7-O8-C9-O10 55°	0.59

**C[C@@H]1C[C@@H](C[C@@H](COCO)[N+](=O)[O-])[C@H](Cl)O1**

conformer	shape	ΔE (kcal/mol)
1	C3-C4-C5-C6 -90°; C4-C5-C6-C7 -66°; C5-C6-C7-O8 -173°; C6-C7-O8-C9 -165°; C7-O8-C9-O10 63°	0.00
2	C3-C4-C5-C6 -88°; C4-C5-C6-C7 -64°; C5-C6-C7-O8 -171°; C6-C7-O8-C9 -159°; C7-O8-C9-O10 -66°	0.07
3	C3-C4-C5-C6 172°; C4-C5-C6-C7 56°; C5-C6-C7-O8 169°; C6-C7-O8-C9 66°; C7-O8-C9-O10 56°	0.83
4	C3-C4-C5-C6 60°; C4-C5-C6-C7 82°; C5-C6-C7-O8 20°; C6-C7-O8-C9 93°; C7-O8-C9-O10 -87°; hydrogen bond O10-H···O13 1.96 Å	1.09
5	C3-C4-C5-C6 -68°; C4-C5-C6-C7 -47°; C5-C6-C7-O8 -55°; C6-C7-O8-C9 -179°; C7-O8-C9-O10 -68°	1.76